## Conformers, calculated (isolated molecules, atoms numbered as in the SMILES, hydrogens last, ±0.4 kJ/mol)

### C(=C\C1CCCCC1)/c1ncc[nH]1

{"conformer": "1", "shape": "C1-C2-C3-C4 118°; C2-C1-C9-N10 176°; C2 on C3 equatorial", "relative_energy_kj_per_mol": 0.0}
{"conformer": "2", "shape": "C1-C2-C3-C4 119°; C2-C1-C9-N10 0°; C2 on C3 equatorial", "relative_energy_kj_per_mol": 0.8}
{"conformer": "3", "shape": "C1-C2-C3-C4 3°; C2-C1-C9-N10 -178°; C2 on C3 equatorial", "relative_energy_kj_per_mol": 1.6}
{"conformer": "4", "shape": "C1-C2-C3-C4 120°; C2-C1-C9-N10 -1°; C2 on C3 equatorial", "relative_energy_kj_per_mol": 2.2}
{"conformer": "5", "shape": "C1-C2-C3-C4 116°; C2-C1-C9-N10 -1°", "relative_energy_kj_per_mol": 26.2}

### CN[C@@H]1CCS[C@@H](CCc2ccc([N+](=O)[O-])o2)[C@@H]1OC(F)(F)F

{"conformer": "1", "shape": "C1-N2-C3-C4 -75°; S6-C7-C8-C9 -126°; C7-C8-C9-C10 -67°; C8-C9-C10-C11 -99°; C12-C13-N14-O15 -10°; N2 on C3 axial; C8 on C7 equatorial; O19 on C18 equatorial; hydrogen bond N2-H···O16 2.28 Å", "relative_energy_kj_per_mol": 0.0}
{"conformer": "2", "shape": "C1-N2-C3-C4 -67°; S6-C7-C8-C9 -150°; C7-C8-C9-C10 179°; C8-C9-C10-C11 -116°; C12-C13-N14-O15 -1°; N2 on C3 axial; C8 on C7 equatorial; O19 on C18 equatorial", "relative_energy_kj_per_mol": 10.3}
{"conformer": "3", "shape": "C1-N2-C3-C4 -149°; S6-C7-C8-C9 40°; C7-C8-C9-C10 74°; C8-C9-C10-C11 114°; C12-C13-N14-O15 -171°; N2 on C3 axial; C8 on C7 equatorial; O19 on C18 equatorial", "relative_energy_kj_per_mol": 17.4}
{"conformer": "4", "shape": "C1-N2-C3-C4 -58°; S6-C7-C8-C9 -171°; C7-C8-C9-C10 -72°; C8-C9-C10-C11 134°; C12-C13-N14-O15 -2°", "relative_energy_kj_per_mol": 19.3}
{"conformer": "5", "shape": "C1-N2-C3-C4 -65°; S6-C7-C8-C9 -59°; C7-C8-C9-C10 -58°; C8-C9-C10-C11 110°; C12-C13-N14-O15 180°", "relative_energy_kj_per_mol": 23.5}

### CN[C@@H]1CCS[C@@H](CCc2ccc([N+](=O)[O-])o2)[C@H]1OC(F)(F)F

{"conformer": "1", "shape": "C1-N2-C3-C4 -69°; S6-C7-C8-C9 -67°; C7-C8-C9-C10 176°; C8-C9-C10-C11 122°; C12-C13-N14-O15 2°; N2 on C3 equatorial; C8 on C7 axial; O19 on C18 equatorial", "relative_energy_kj_per_mol": 0.0}
{"conformer": "2", "shape": "C1-N2-C3-C4 -65°; S6-C7-C8-C9 -62°; C7-C8-C9-C10 -55°; C8-C9-C10-C11 116°; C12-C13-N14-O15 -178°; N2 on C3 axial; C8 on C7 equatorial; O19 on C18 axial", "relative_energy_kj_per_mol": 0.9}
{"conformer": "3", "shape": "C1-N2-C3-C4 -168°; S6-C7-C8-C9 -73°; C7-C8-C9-C10 -84°; C8-C9-C10-C11 -133°; C12-C13-N14-O15 -3°; N2 on C3 axial; C8 on C7 equatorial; O19 on C18 axial", "relative_energy_kj_per_mol": 4.9}
{"conformer": "4", "shape": "C1-N2-C3-C4 -62°; S6-C7-C8-C9 -164°; C7-C8-C9-C10 179°; C8-C9-C10-C11 -106°; C12-C13-N14-O15 1°; N2 on C3 axial; C8 on C7 equatorial; O19 on C18 axial", "relative_energy_kj_per_mol": 12.4}
{"conformer": "5", "shape": "C1-N2-C3-C4 -71°; S6-C7-C8-C9 -169°; C7-C8-C9-C10 56°; C8-C9-C10-C11 -127°; C12-C13-N14-O15 -1°; N2 on C3 equatorial; C8 on C7 axial; O19 on C18 equatorial", "relative_energy_kj_per_mol": 14.5}

### CN[C@@H]1CCS[C@H](CCc2ccc([N+](=O)[O-])o2)[C@H]1OC(F)(F)F

{"conformer": "1", "shape": "C1-N2-C3-C4 -70°; S6-C7-C8-C9 63°; C7-C8-C9-C10 65°; C8-C9-C10-C11 105°; C12-C13-N14-O15 5°; N2 on C3 equatorial; C8 on C7 equatorial; O19 on C18 equatorial", "relative_energy_kj_per_mol": 0.0}
{"conformer": "2", "shape": "C1-N2-C3-C4 -67°; S6-C7-C8-C9 151°; C7-C8-C9-C10 64°; C8-C9-C10-C11 -126°; C12-C13-N14-O15 -11°; N2 on C3 axial; C8 on C7 axial; O19 on C18 axial", "relative_energy_kj_per_mol": 4.7}
{"conformer": "3", "shape": "C1-N2-C3-C4 57°; S6-C7-C8-C9 62°; C7-C8-C9-C10 177°; C8-C9-C10-C11 2°; C12-C13-N14-O15 1°; N2 on C3 equatorial; C8 on C7 equatorial; O19 on C18 equatorial", "relative_energy_kj_per_mol": 4.9}
{"conformer": "4", "shape": "C1-N2-C3-C4 -163°; S6-C7-C8-C9 67°; C7-C8-C9-C10 -177°; C8-C9-C10-C11 119°; C12-C13-N14-O15 1°; N2 on C3 axial; C8 on C7 axial; O19 on C18 axial", "relative_energy_kj_per_mol": 8.4}
{"conformer": "5", "shape": "C1-N2-C3-C4 -149°; S6-C7-C8-C9 -178°; C7-C8-C9-C10 -50°; C8-C9-C10-C11 -64°; C12-C13-N14-O15 180°; N2 on C3 axial; C8 on C7 axial; O19 on C18 axial", "relative_energy_kj_per_mol": 10.2}

### C[S@@](=O)COC(=N)Cc1cccs1

{"conformer": "1", "shape": "C1-S2-C4-O5 163°; S2-C4-O5-C6 -80°; C4-O5-C6-N7 -2°; O5-C6-C8-C9 176°; C6-C8-C9-C10 90°", "relative_energy_kj_per_mol": 0.0}
{"conformer": "2", "shape": "C1-S2-C4-O5 -53°; S2-C4-O5-C6 106°; C4-O5-C6-N7 -1°; O5-C6-C8-C9 172°; C6-C8-C9-C10 91°", "relative_energy_kj_per_mol": 1.8}
{"conformer": "3", "shape": "C1-S2-C4-O5 67°; S2-C4-O5-C6 85°; C4-O5-C6-N7 -1°; O5-C6-C8-C9 -177°; C6-C8-C9-C10 -95°", "relative_energy_kj_per_mol": 1.9}
{"conformer": "4", "shape": "C1-S2-C4-O5 58°; S2-C4-O5-C6 80°; C4-O5-C6-N7 8°; O5-C6-C8-C9 61°; C6-C8-C9-C10 -107°", "relative_energy_kj_per_mol": 2.5}
{"conformer": "5", "shape": "C1-S2-C4-O5 72°; S2-C4-O5-C6 -109°; C4-O5-C6-N7 1°; O5-C6-C8-C9 177°; C6-C8-C9-C10 95°", "relative_energy_kj_per_mol": 4.1}